# Molecules in contact (calculated, gas phase, best geometry found, against the relaxed molecules far apart, ±0.4 kJ/mol)

pair	energy gained on contact (kJ/mol)	closest contact
CC(C)C[SiH2]F with dimethyl ether (COC)	14.4	H···H 2.69 Å
C[C@@H](N)CN with formamide (NC=O)	44.4	N···H 1.94 Å

21
C[C@@H](N)CN and NC=O, energy gained on contact 44.4 kJ/mol
C 0.09 -2.33 0.20
C 0.26 -0.84 -0.05
N 0.58 -0.14 1.20
C 1.30 -0.57 -1.14
N 1.52 0.87 -1.22
H 1.02 -2.77 0.53
H -0.22 -2.84 -0.71
H -0.67 -2.50 0.96
H -0.69 -0.43 -0.42
H 1.12 -0.75 1.80
H 1.18 0.64 0.96
H 0.95 -1.02 -2.07
H 2.24 -1.05 -0.86
H 0.65 1.34 -1.45
H 2.20 1.09 -1.94
N -1.81 1.57 1.31
C -2.04 2.16 0.13
O -1.39 1.98 -0.89
H -1.01 0.94 1.44
H -2.38 1.81 2.09
H -2.90 2.85 0.14